Calculated conformers (gas phase, atoms numbered as in the SMILES, hydrogens last, machine-learned potential, ±0.004 eV)

O=C(O[C@H]1CCCC[C@H]2NCCCC[C@@H]21)C1CCCC1

{"conformer": "1", "shape": "O1-C2-O3-C4 -2°; C2-O3-C4-C5 93°; O1-C2-C16-C17 -14°", "delta_e_ev": 0.000}
{"conformer": "2", "shape": "O1-C2-O3-C4 3°; C2-O3-C4-C5 87°; O1-C2-C16-C17 -89°", "delta_e_ev": 0.017}
{"conformer": "3", "shape": "O1-C2-O3-C4 -1°; C2-O3-C4-C5 89°; O1-C2-C16-C17 77°", "delta_e_ev": 0.083}
{"conformer": "4", "shape": "O1-C2-O3-C4 0°; C2-O3-C4-C5 129°; O1-C2-C16-C17 79°", "delta_e_ev": 0.083}
{"conformer": "5", "shape": "O1-C2-O3-C4 2°; C2-O3-C4-C5 85°; O1-C2-C16-C17 -81°", "delta_e_ev": 0.096}

O=C(O[C@H]1CCCC[C@@H]2NCCCC[C@H]21)C1CCCC1

{"conformer": "1", "shape": "O1-C2-O3-C4 -4°; C2-O3-C4-C5 154°; O1-C2-C16-C17 -26°", "delta_e_ev": 0.000}
{"conformer": "2", "shape": "O1-C2-O3-C4 -4°; C2-O3-C4-C5 153°; O1-C2-C16-C17 -13°", "delta_e_ev": 0.002}
{"conformer": "3", "shape": "O1-C2-O3-C4 2°; C2-O3-C4-C5 77°; O1-C2-C16-C17 -90°", "delta_e_ev": 0.022}
{"conformer": "4", "shape": "O1-C2-O3-C4 -1°; C2-O3-C4-C5 81°; O1-C2-C16-C17 -13°", "delta_e_ev": 0.030}
{"conformer": "5", "shape": "O1-C2-O3-C4 2°; C2-O3-C4-C5 85°; O1-C2-C16-C17 -77°", "delta_e_ev": 0.046}

O=C(O[C@H]1CCCC[C@@H]2NCCCC[C@@H]21)C1CCCC1

{"conformer": "1", "shape": "O1-C2-O3-C4 0°; C2-O3-C4-C5 152°; O1-C2-C16-C17 15°", "delta_e_ev": 0.000}
{"conformer": "2", "shape": "O1-C2-O3-C4 -2°; C2-O3-C4-C5 74°; O1-C2-C16-C17 -141°", "delta_e_ev": 0.008}
{"conformer": "3", "shape": "O1-C2-O3-C4 -1°; C2-O3-C4-C5 77°; O1-C2-C16-C17 90°", "delta_e_ev": 0.013}
{"conformer": "4", "shape": "O1-C2-O3-C4 2°; C2-O3-C4-C5 98°; O1-C2-C16-C17 -32°", "delta_e_ev": 0.092}
{"conformer": "5", "shape": "O1-C2-O3-C4 -2°; C2-O3-C4-C5 82°; O1-C2-C16-C17 -19°", "delta_e_ev": 0.106}